**Computed bond dissociation enthalpies (isolated molecules, 298.15 K, from a machine-learned potential, ±2 kJ/mol)**

C=CC1C=CCCC1CC:

bond	radicals formed	bond dissociation enthalpy (kJ/mol)
C-H	C=C[C]1C=CCCC1CC + [H]	316.8
C-H	C=CC1C=C[CH]CC1CC + [H]	352.0
C-C	[CH]=C + CCC1[CH]C=CCC1	353.5
C-C	C=CC1[CH]CCC=C1 + [CH2]C	368.3
C-C	[CH2]C1CCC=CC1C=C + [CH3]	372.0
C-H	C=CC1C=CCC[C]1CC + [H]	406.8
C-H	C=CC1C=CCCC1[CH]C + [H]	412.2
C-H	C=CC1C=CC[CH]C1CC + [H]	413.2
C-H	[CH2]CC1CCC=CC1C=C + [H]	421.4
C-H	C=[C]C1C=CCCC1CC + [H]	449.6
C-H	C=CC1C=[C]CCC1CC + [H]	456.8
C-H	C=CC1[C]=CCCC1CC + [H]	459.0
C-H	[CH]=CC1C=CCCC1CC + [H]	464.8

COc1c[nH]c2cc(F)ccc12:

bond	radicals formed	bond dissociation enthalpy (kJ/mol)
C-O	[CH3] + [O]c1c[nH]c2cc(F)ccc12	226.6
N-H	COC1=C[N]c2cc(F)ccc21 + [H]	351.2
C-H	[CH2]Oc1c[nH]c2cc(F)ccc12 + [H]	409.1
C-O	C[O] + Fc1ccc2[c]c[nH]c2c1	438.8
C-H	COc1c[nH]c2cc(F)c[c]c12 + [H]	478.1
C-H	COc1[c][nH]c2cc(F)ccc12 + [H]	479.0
C-H	COc1c[nH]c2cc(F)[c]cc12 + [H]	483.6
C-H	COc1c[nH]c2[c]c(F)ccc12 + [H]	486.7
C-F	COc1c[nH]c2c[c]ccc12 + [F]	529.2

NC(=O)c1ccnc(CO)n1:

bond	radicals formed	bond dissociation enthalpy (kJ/mol)
C-H	NC(=O)c1ccnc([CH]O)n1 + [H]	333.9
C-O	[CH2]c1nccc(C(N)=O)n1 + [OH]	357.7
C-C	N[C]=O + OCc1n[c]ccn1	411.8
C-C	NC(=O)c1ccn[c]n1 + [CH2]O	419.9
C-N	[NH2] + O=[C]c1ccnc(CO)n1	444.8
C-H	NC(=O)c1c[c]nc(CO)n1 + [H]	453.0
O-H	NC(=O)c1ccnc(C[O])n1 + [H]	454.1
N-H	[NH]C(=O)c1ccnc(CO)n1 + [H]	490.9
C-H	NC(=O)c1[c]cnc(CO)n1 + [H]	491.8